Vibrations, computed (gas phase, harmonic)

CC(=O)O[C@H](CS(C)(=O)=O)c1ccccc1, C11H14O4S

Vibrational wavenumbers, cm⁻¹: 21, 56, 66, 83, 90, 108, 115, 157, 172, 223, 240, 256, 276, 288, 315, 352, 408, 441, 458, 498, 526, 546, 595, 618, 626, 653, 706, 716, 769, 794, 851, 860, 880, 934, 959, 977, 985, 991, 1010, 1014, 1019, 1048, 1053, 1071, 1093, 1103, 1166, 1175, 1199, 1209, 1244, 1265, 1276, 1324, 1353, 1357, 1374, 1377, 1390, 1410, 1436, 1461, 1476, 1481, 1488, 1491, 1535, 1636, 1656, 1799, 3056, 3063, 3066, 3102, 3129, 3147, 3163, 3171, 3174, 3182, 3185, 3193, 3202, 3211
Zero-point energy: 149.6 kcal/mol
Entropy at 298.15 K (vibrations below 60 cm^-1 counted as 60): 533.7 J/(mol K)
Rotational constants (GHz): 0.751, 0.314, 0.265

Cc1nncs1, C3H4N2S

Vibrational wavenumbers, cm⁻¹: 98, 249, 313, 516, 577, 623, 657, 774, 826, 908, 993, 1057, 1062, 1218, 1262, 1415, 1450, 1481, 1491, 1529, 3056, 3128, 3158, 3247
Zero-point energy: 44.4 kcal/mol
Entropy at 298.15 K (vibrations below 60 cm^-1 counted as 60): 316.7 J/(mol K)
Rotational constants (GHz): 5.446, 3.337, 2.096

CO[C@](O)(CS)C(F)(F)F, C4H7F3O2S

Vibrational wavenumbers, cm⁻¹: 56, 98, 123, 158, 199, 228, 253, 286, 310, 322, 378, 385, 446, 517, 556, 594, 615, 692, 745, 787, 820, 937, 1009, 1078, 1124, 1187, 1208, 1219, 1224, 1235, 1282, 1295, 1314, 1441, 1473, 1480, 1513, 1522, 2709, 3053, 3098, 3136, 3158, 3164, 3701
Zero-point energy: 74.5 kcal/mol
Entropy at 298.15 K (vibrations below 60 cm^-1 counted as 60): 425.0 J/(mol K)
Rotational constants (GHz): 1.686, 0.861, 0.727

CP(C)c1cncc(Br)c1, C7H9BrNP

Vibrational wavenumbers, cm⁻¹: 30, 92, 107, 174, 202, 206, 234, 261, 272, 307, 339, 426, 440, 514, 651, 692, 716, 725, 795, 827, 884, 909, 920, 947, 969, 982, 1037, 1111, 1130, 1202, 1236, 1319, 1328, 1340, 1429, 1451, 1464, 1468, 1477, 1480, 1585, 1606, 3029, 3031, 3116, 3116, 3131, 3132, 3175, 3187, 3189
Zero-point energy: 90.6 kcal/mol
Entropy at 298.15 K (vibrations below 60 cm^-1 counted as 60): 437.6 J/(mol K)
Rotational constants (GHz): 1.455, 0.410, 0.349